# Bond lengths and angles of O=S(=O)(c1ccccc1)[C@@H]1CCCCCOC1 (calculated, gas phase, atoms numbered as in the SMILES, hydrogens last)

bond: length (Å)
O1=S2: 1.435
S2=O3: 1.435
S2-C4: 1.767
C4:C5: 1.392
C5:C6: 1.390
C6:C7: 1.392
C7:C8: 1.391
C8:C9: 1.390
S2-C10: 1.794
C10-C11: 1.529
C11-C12: 1.539
C12-C13: 1.533
C13-C14: 1.525
C14-C15: 1.518
C15-O16: 1.419
O16-C17: 1.414
C9:C4: 1.392
C17-C10: 1.529

angle: value (degrees)
O1-S2-O3: 120.5
O1-S2-C4: 107.6
O1-S2-C10: 107.7
O3-S2-C4: 107.6
O3-S2-C10: 107.5
C4-S2-C10: 104.9
S2-C4-C5: 119.4
S2-C4-C9: 119.3
C5-C4-C9: 121.3
C4-C5-C6: 119.1
C5-C6-C7: 120.0
C6-C7-C8: 120.4
C7-C8-C9: 120.0
C8-C9-C4: 119.1